Computed acidities (isolated molecules, 298.15 K, ±2 kJ/mol)

**CC(=O)NCN(C=O)CCN**

| ion formed | atom | deprotonation enthalpy (kJ/mol) |
| --- | --- | --- |
| CC(=O)[N-]CN(C=O)CCN | N | 1454.1 |
| [CH2-]C(=O)NCN(C=O)CCN | C | 1522.2 |

**CC(=O)NCN(C=O)Cc1ccccc1**

| ion formed | atom | deprotonation enthalpy (kJ/mol) |
| --- | --- | --- |
| CC(=O)[N-]CN(C=O)Cc1ccccc1 | N | 1458.9 |
| [CH2-]C(=O)NCN(C=O)Cc1ccccc1 | C | 1528.0 |

**CC(=O)OCN(C)C=O**

| ion formed | atom | deprotonation enthalpy (kJ/mol) |
| --- | --- | --- |
| [CH2-]C(=O)OCN(C)C=O | C | 1510.5 |

**CC(=O)OCN(C=O)CCO**

| ion formed | atom | deprotonation enthalpy (kJ/mol) |
| --- | --- | --- |
| [CH2-]C(=O)OCN(C=O)CCO | C | 1478.8 |
| CC(=O)OCN(C=O)CC[O-] | O | 1508.1 |

**CC(=O)OCN(C=O)Cc1ccncc1**

| ion formed | atom | deprotonation enthalpy (kJ/mol) |
| --- | --- | --- |
| [CH2-]C(=O)OCN(C=O)Cc1ccncc1 | C | 1486.9 |

**CC(C)(C)CN(C=O)CCC#N**

| ion formed | atom | deprotonation enthalpy (kJ/mol) |
| --- | --- | --- |
| CC(C)(C)CN(C=O)C[CH-]C#N | C | 1501.5 |

**CC(C)(C)CN(C=O)CCC(=O)O**

| ion formed | atom | deprotonation enthalpy (kJ/mol) |
| --- | --- | --- |
| CC(C)(C)CN(C=O)CCC(=O)[O-] | O | 1406.1 |
| CC(C)(C)CN(C=O)C[CH-]C(=O)O | C | 1477.7 |

**CC(C)CN(C=O)CO**

| ion formed | atom | deprotonation enthalpy (kJ/mol) |
| --- | --- | --- |
| CC(C)CN(C=O)C[O-] | O | 1500.1 |